Electron affinities of radicals (calculated, isolated molecules, 298.15 K, ±2 kJ/mol)

radical: anion; electron affinity (kJ/mol)
NS(=O)(=O)[C]1CCCN1: NS(=O)(=O)[C-]1CCCN1; 117
NS(=O)(=O)[C]1CCN1: NS(=O)(=O)[C-]1CCN1; 143
NS(=O)(=O)[C]1CCCO1: NS(=O)(=O)[C-]1CCCO1; 148
NS(=O)(=O)[C]1CCCS1: NS(=O)(=O)[C-]1CCCS1; 175
N[N]c1onnc1O: N[N-]c1onnc1O; 178
NS(=O)(=O)[C]1CCC1O: NS(=O)(=O)[C-]1CCC1O; 209
[NH]S(=O)(=O)C1CCCC1: [NH-]S(=O)(=O)C1CCCC1; 309
[NH]S(=O)(=O)C1CCCN1: [NH-]S(=O)(=O)C1CCCN1; 323
[NH]S(=O)(=O)C1CCCO1: [NH-]S(=O)(=O)C1CCCO1; 325
[NH]S(=O)(=O)C1CCCS1: [NH-]S(=O)(=O)C1CCCS1; 329
[NH]S(=O)(=O)C1CCN1: [NH-]S(=O)(=O)C1CCN1; 332
[NH]S(=O)(=O)C1CCC1O: [NH-]S(=O)(=O)C1CCC1O; 339